## Computed conformers (gas phase, atoms numbered as in the SMILES, hydrogens last, machine-learned potential, ±0.1 kcal/mol)

### CCC/C=C/CC=[N+]=[N-]

conformer  shape                                                                     energy above the lowest (kcal/mol)
1          C1-C2-C3-C4 -179°; C2-C3-C4-C5 -120°; C4-C5-C6-C7 -113°; C5-C6-C7-N8 45°  0.00
2          C1-C2-C3-C4 177°; C2-C3-C4-C5 118°; C4-C5-C6-C7 118°; C5-C6-C7-N8 117°    0.26
3          C1-C2-C3-C4 -179°; C2-C3-C4-C5 -118°; C4-C5-C6-C7 118°; C5-C6-C7-N8 119°  0.28
4          C1-C2-C3-C4 -66°; C2-C3-C4-C5 118°; C4-C5-C6-C7 117°; C5-C6-C7-N8 115°    0.31
5          C1-C2-C3-C4 65°; C2-C3-C4-C5 -120°; C4-C5-C6-C7 117°; C5-C6-C7-N8 116°    0.36

### CCC/C=C/CN(C)C

conformer  shape                                                                       energy above the lowest (kcal/mol)
1          C1-C2-C3-C4 -64°; C2-C3-C4-C5 121°; C4-C5-C6-N7 126°; C5-C6-N7-C8 -68°      0.00
2          C1-C2-C3-C4 -179°; C2-C3-C4-C5 -118°; C4-C5-C6-N7 -124°; C5-C6-N7-C8 -170°  0.07
3          C1-C2-C3-C4 180°; C2-C3-C4-C5 117°; C4-C5-C6-N7 -125°; C5-C6-N7-C8 68°      0.13
4          C1-C2-C3-C4 -65°; C2-C3-C4-C5 118°; C4-C5-C6-N7 -124°; C5-C6-N7-C8 68°      0.19
5          C1-C2-C3-C4 63°; C2-C3-C4-C5 114°; C4-C5-C6-N7 123°; C5-C6-N7-C8 169°       0.63

### CCC/C=C\CN(C)C

conformer  shape                                                                       energy above the lowest (kcal/mol)
1          C1-C2-C3-C4 66°; C2-C3-C4-C5 -122°; C4-C5-C6-N7 134°; C5-C6-N7-C8 171°      0.00
2          C1-C2-C3-C4 -177°; C2-C3-C4-C5 -110°; C4-C5-C6-N7 125°; C5-C6-N7-C8 -68°    0.12
3          C1-C2-C3-C4 -178°; C2-C3-C4-C5 -108°; C4-C5-C6-N7 -121°; C5-C6-N7-C8 -169°  0.23
4          C1-C2-C3-C4 60°; C2-C3-C4-C5 96°; C4-C5-C6-N7 -131°; C5-C6-N7-C8 67°        0.75
5          C1-C2-C3-C4 -67°; C2-C3-C4-C5 112°; C4-C5-C6-N7 76°; C5-C6-N7-C8 -176°      1.12

### CCC/C=C/CN=[N+]=[N-]

conformer  shape                                                                     energy above the lowest (kcal/mol)
1          C1-C2-C3-C4 -65°; C2-C3-C4-C5 119°; C4-C5-C6-N7 112°; C5-C6-N7-N8 -59°    0.00
2          C1-C2-C3-C4 178°; C2-C3-C4-C5 118°; C4-C5-C6-N7 111°; C5-C6-N7-N8 -58°    0.16
3          C1-C2-C3-C4 -180°; C2-C3-C4-C5 -117°; C4-C5-C6-N7 113°; C5-C6-N7-N8 -59°  0.34
4          C1-C2-C3-C4 -65°; C2-C3-C4-C5 119°; C4-C5-C6-N7 -112°; C5-C6-N7-N8 59°    0.43
5          C1-C2-C3-C4 180°; C2-C3-C4-C5 1°; C4-C5-C6-N7 112°; C5-C6-N7-N8 -59°      0.54

### CCC/C=C\CN=[N+]=[N-]

conformer  shape                                                                   energy above the lowest (kcal/mol)
1          C1-C2-C3-C4 -66°; C2-C3-C4-C5 132°; C4-C5-C6-N7 -118°; C5-C6-N7-N8 60°  0.00
2          C1-C2-C3-C4 69°; C2-C3-C4-C5 -110°; C4-C5-C6-N7 -105°; C5-C6-N7-N8 57°  0.08
3          C1-C2-C3-C4 176°; C2-C3-C4-C5 109°; C4-C5-C6-N7 104°; C5-C6-N7-N8 -57°  0.16
4          C1-C2-C3-C4 61°; C2-C3-C4-C5 114°; C4-C5-C6-N7 -108°; C5-C6-N7-N8 58°   0.48
5          C1-C2-C3-C4 -179°; C2-C3-C4-C5 -110°; C4-C5-C6-N7 63°; C5-C6-N7-N8 44°  0.86

### CCC/C=C/CNC(C)=O

conformer  shape                                                                                        energy above the lowest (kcal/mol)
1          C1-C2-C3-C4 -178°; C2-C3-C4-C5 -116°; C4-C5-C6-N7 119°; C5-C6-N7-C8 123°; C6-N7-C8-C9 -178°  0.00
2          C1-C2-C3-C4 178°; C2-C3-C4-C5 119°; C4-C5-C6-N7 119°; C5-C6-N7-C8 87°; C6-N7-C8-C9 -174°     0.05
3          C1-C2-C3-C4 -64°; C2-C3-C4-C5 121°; C4-C5-C6-N7 119°; C5-C6-N7-C8 127°; C6-N7-C8-C9 -179°    0.09
4          C1-C2-C3-C4 -67°; C2-C3-C4-C5 117°; C4-C5-C6-N7 118°; C5-C6-N7-C8 90°; C6-N7-C8-C9 -173°     0.12
5          C1-C2-C3-C4 180°; C2-C3-C4-C5 1°; C4-C5-C6-N7 120°; C5-C6-N7-C8 120°; C6-N7-C8-C9 -178°      0.30